Electron affinities of radicals, calculated (isolated molecules, 298.15 K, ±1.8 kJ/mol)

| radical | anion | electron affinity (kJ/mol) |
| --- | --- | --- |
| O=C[C]1CS1 | O=C[C-]1CS1 | 175 |
| [O]CCC1CS1 | [O-]CCC1CS1 | 208 |
| [O]B(O)C1CS1 | [O-]B(O)C1CS1 | 317 |
| [O]C(=O)CC1CS1 | O=C([O-])CC1CS1 | 358 |